# Calculated bond lengths and angles of CC(C)CC(=O)C(=O)O (isolated molecules, atoms numbered as in the SMILES, hydrogens last)

bond: length (Å)
- C1-C2: 1.523
- C2-C3: 1.524
- C2-C4: 1.522
- C4-C5: 1.494
- C5=O6: 1.213
- C5-C7: 1.540
- C7=O8: 1.198
- C7-O9: 1.331

angle: value (degrees)
- C1-C2-C3: 110.7
- C1-C2-C4: 109.7
- C3-C2-C4: 111.0
- C2-C4-C5: 114.5
- C4-C5-O6: 125.7
- C4-C5-C7: 116.9
- O6-C5-C7: 117.4
- C5-C7-O8: 123.0
- C5-C7-O9: 112.7
- O8-C7-O9: 124.2